Heats of reaction, calculated (gas phase, 298.15 K, from a machine-learned potential, ±4 kJ/mol)

reaction	type	ΔH (kJ/mol)	Gibbs energy of reaction (kJ/mol)
C#CC1C(P(C)C)C1S(=O)(=O)NC(=O)c1nncs1 + chlorine (ClCl) ⇌ C#CC1C(S(=O)(=O)NC(=O)c2nncs2)C1(Cl)P(C)C + hydrogen chloride (Cl)	chlorination of a saturated carbon	-98	-96
C#CC1C(P(C)C)C1S(=O)(=O)NC(=O)c1nncs1 + hydrogen ([H][H]) ⇌ C=CC1C(P(C)C)C1S(=O)(=O)NC(=O)c1nncs1	hydrogenation of the C#C bond to C=C	-164	-127